**Enthalpies of isomers (computed, gas phase, 298.15 K)**

C12H21ClN2O2 (±3 kJ/mol)

isomer: relative enthalpy (kJ/mol)
CC(C)[C@@H]1[C@@H](/C=N/O)CCO[C@@H]2CCN[C@]12Cl: 258.1
NC(=O)[C@@]1(Cl)CCC[C@@]2(CCO)NCC[C@H]2C1: 0.0

C8H14O (±0.8 kJ/mol)

C=C[C@@H]1CC[C@H](OC)C1: 0.5
C=C[C@@H]1CC[C@@H](OC)C1: 0.0

C5H6O4 (±0.8 kJ/mol)

CC(=O)/C=C\C(=O)OO: 15.9
CC(=O)/C=C/C(=O)OO: 0.0

C6H9ClO3 (±1.9 kJ/mol)

O=C(CCCl)OC[C@@H]1CO1: 168.5
O=C(O)[C@@H](Cl)CC[C@H]1CO1: 133.0
C[C@@H](CC=O)OC(=O)CCl: 74.3
C[C@@H](CCl)OC(=O)CC=O: 63.8
CC(=O)CC(=O)OCCCl: 48.1
O=CCC[C@@H](Cl)CC(=O)O: 22.0
CCC(=O)OC(=O)CCCl: 14.3
CC(=O)[C@@H](Cl)CCC(=O)O: 0.0

C18H32FNOS2 (±1.4 kJ/mol)

CS[C@@]1(S)N[C@@H](F)C[C@@H]2[C@H](CCO)C[C@H]2[C@@H]1CC1CCCCC1: 25.7
CS[C@@]1(S)N[C@@H](F)C[C@@H]2[C@@H](CCO)C[C@@H]2[C@@H]1CC1CCCCC1: 16.0
CS[C@@]1(S)N[C@H](F)C[C@@H]2[C@@H](CCO)C[C@@H]2[C@@H]1CC1CCCCC1: 14.9
CS[C@@]1(S)N[C@H](F)C[C@@H]2[C@H](CCO)C[C@H]2[C@@H]1CC1CCCCC1: 0.0

C7H9F3O3 (±1 kJ/mol)

C=CO[C@@H](/C=C\OC)OC(F)(F)F: 8.0
C=CO[C@@H](/C=C/OC)OC(F)(F)F: 0.0

C10H8F3N5O3S (±4 kJ/mol)

FC(F)(F)c1nnncc1O[C@@H]1O[C@@H]1[C@H](CS)c1ncon1: 276.4
O=C(c1nccs1)[C@@H](c1nc(F)no1)C(F)(F)NC/C=N\O: 143.5
O=S(=O)(N/C=C\c1[nH]cnc1OC(F)(F)F)c1cccnn1: 2.5
NC(=O)N(C(=O)C1CC1)c1nnc2c(n1)S[C@@H]2OC(F)(F)F: 0.0

C9H12O4 (±1 kJ/mol)

CC(=O)C/C=C\C(=O)COC(C)=O: 0.4
CC(=O)C/C=C/C(=O)COC(C)=O: 0.0